Bond strengths (computed, isolated molecules, 298.15 K, ±0.02 eV)

NCC(CC(N)=O)C(=O)NCC(N)=O:

{"bond": "N-H", "radicals_formed": "[NH]C(=O)CC(CN)C(=O)NCC(N)=O + [H]", "bond_dissociation_enthalpy_ev": 4.942}
{"bond": "N-H", "radicals_formed": "[NH]C(=O)CNC(=O)C(CN)CC(N)=O + [H]", "bond_dissociation_enthalpy_ev": 4.890}
{"bond": "N-H", "radicals_formed": "NCC(CC(N)=O)C(=O)[N]CC(N)=O + [H]", "bond_dissociation_enthalpy_ev": 4.814}
{"bond": "N-H", "radicals_formed": "[NH]CC(CC(N)=O)C(=O)NCC(N)=O + [H]", "bond_dissociation_enthalpy_ev": 4.429}
{"bond": "C-N", "radicals_formed": "NCC(C[C]=O)C(=O)NCC(N)=O + [NH2]", "bond_dissociation_enthalpy_ev": 4.342}
{"bond": "C-N", "radicals_formed": "NCC([C]=O)CC(N)=O + [NH]CC(N)=O", "bond_dissociation_enthalpy_ev": 4.340}
{"bond": "C-N", "radicals_formed": "NCC(CC(N)=O)C(=O)NC[C]=O + [NH2]", "bond_dissociation_enthalpy_ev": 4.312}
{"bond": "C-N", "radicals_formed": "[NH]C(=O)C(CN)CC(N)=O + [CH2]C(N)=O", "bond_dissociation_enthalpy_ev": 4.185}
{"bond": "C-H", "radicals_formed": "NCC([CH]C(N)=O)C(=O)NCC(N)=O + [H]", "bond_dissociation_enthalpy_ev": 4.034}
{"bond": "C-H", "radicals_formed": "NC[C](CC(N)=O)C(=O)NCC(N)=O + [H]", "bond_dissociation_enthalpy_ev": 4.016}
{"bond": "C-H", "radicals_formed": "N[CH]C(CC(N)=O)C(=O)NCC(N)=O + [H]", "bond_dissociation_enthalpy_ev": 4.013}
{"bond": "C-C", "radicals_formed": "NC[CH]CC(N)=O + NC(=O)CN[C]=O", "bond_dissociation_enthalpy_ev": 3.918}
{"bond": "C-C", "radicals_formed": "[CH2]C(CN)C(=O)NCC(N)=O + N[C]=O", "bond_dissociation_enthalpy_ev": 3.887}
{"bond": "C-N", "radicals_formed": "[NH2] + [CH2]C(CC(N)=O)C(=O)NCC(N)=O", "bond_dissociation_enthalpy_ev": 3.832}
{"bond": "C-H", "radicals_formed": "NCC(CC(N)=O)C(=O)N[CH]C(N)=O + [H]", "bond_dissociation_enthalpy_ev": 3.743}
{"bond": "C-C", "radicals_formed": "NC[CH]C(=O)NCC(N)=O + [CH2]C(N)=O", "bond_dissociation_enthalpy_ev": 3.640}
{"bond": "C-C", "radicals_formed": "[CH2]NC(=O)C(CN)CC(N)=O + N[C]=O", "bond_dissociation_enthalpy_ev": 3.495}
{"bond": "C-C", "radicals_formed": "[CH2]N + NC(=O)C[CH]C(=O)NCC(N)=O", "bond_dissociation_enthalpy_ev": 3.378}

COc1cocc1N(C)C:

{"bond": "C-H", "radicals_formed": "COc1[c]occ1N(C)C + [H]", "bond_dissociation_enthalpy_ev": 5.198}
{"bond": "C-H", "radicals_formed": "COc1co[c]c1N(C)C + [H]", "bond_dissociation_enthalpy_ev": 5.096}
{"bond": "C-O", "radicals_formed": "C[O] + CN(C)c1[c]coc1", "bond_dissociation_enthalpy_ev": 4.508}
{"bond": "C-N", "radicals_formed": "COc1[c]coc1 + C[N]C", "bond_dissociation_enthalpy_ev": 4.370}
{"bond": "C-H", "radicals_formed": "[CH2]Oc1cocc1N(C)C + [H]", "bond_dissociation_enthalpy_ev": 4.260}
{"bond": "C-H", "radicals_formed": "[CH2]N(C)c1cocc1OC + [H]", "bond_dissociation_enthalpy_ev": 4.005}
{"bond": "C-N", "radicals_formed": "C[N]c1cocc1OC + [CH3]", "bond_dissociation_enthalpy_ev": 2.996}
{"bond": "C-O", "radicals_formed": "[CH3] + CN(C)c1cocc1[O]", "bond_dissociation_enthalpy_ev": 2.473}

CC(=O)c1nccc(CN)n1:

{"bond": "C-H", "radicals_formed": "CC(=O)c1nc[c]c(CN)n1 + [H]", "bond_dissociation_enthalpy_ev": 4.955}
{"bond": "C-H", "radicals_formed": "CC(=O)c1n[c]cc(CN)n1 + [H]", "bond_dissociation_enthalpy_ev": 4.633}
{"bond": "N-H", "radicals_formed": "CC(=O)c1nccc(C[NH])n1 + [H]", "bond_dissociation_enthalpy_ev": 4.319}
{"bond": "C-H", "radicals_formed": "[CH2]C(=O)c1nccc(CN)n1 + [H]", "bond_dissociation_enthalpy_ev": 4.140}
{"bond": "C-C", "radicals_formed": "CC(=O)c1n[c]ccn1 + [CH2]N", "bond_dissociation_enthalpy_ev": 4.019}
{"bond": "C-C", "radicals_formed": "C[C]=O + NCc1ccn[c]n1", "bond_dissociation_enthalpy_ev": 3.944}
{"bond": "C-C", "radicals_formed": "[CH3] + NCc1ccnc([C]=O)n1", "bond_dissociation_enthalpy_ev": 3.764}
{"bond": "C-N", "radicals_formed": "[CH2]c1ccnc(C(C)=O)n1 + [NH2]", "bond_dissociation_enthalpy_ev": 3.312}
{"bond": "C-H", "radicals_formed": "CC(=O)c1nccc([CH]N)n1 + [H]", "bond_dissociation_enthalpy_ev": 3.213}